Reaction energies (computed, gas phase, 298.15 K, ±0.6 kcal/mol)

| reaction | heat of reaction (kcal/mol) |
| --- | --- |
| C=NOC(=O)CC1CC1 + ClCl (chlorine) -> C=NOC(=O)C(Cl)C1CC1 + Cl (hydrogen chloride) | -26.4 |
| C=NOC(=O)CC1CC1 + [H][H] (hydrogen) -> C=NOC(=O)CCCC | -36.8 |
| C=NOC(=O)CC1CC1 + C (methane) -> C=NOC(C)=O + CC1CC1 (methylcyclopropane) | 2.2 |
| C=NOC(=O)CC1CC1 + C (methane) -> C=NOC=O + CCC1CC1 (ethylcyclopropane) | 7.6 |
| C=NOC(=O)CC1CC1 + [H][H] (hydrogen) -> CNOC(=O)CC1CC1 | -22.1 |
| C=NOC(=O)CC1CC1 + ClCl (chlorine) -> C=NOC(=O)CC1(Cl)CC1 + Cl (hydrogen chloride) | -28.6 |
| C=NOC(=O)CC1CC1 + [H][H] (hydrogen) -> C=NOC(=O)CC(C)C | -38.5 |
| N#Cc1nnon1 + C (methane) -> C#N (hydrogen cyanide) + Cc1nnon1 | -6.0 |
| N#Cc1nnon1 + O (water) -> NC(=O)c1nnon1 | -24.6 |